Effects of one substituent, computed (gas phase, 298.15 K, ±0.02 eV)

Bond dissociation enthalpy

| substituent | molecule | product | bond dissociation enthalpy (eV) |
| --- | --- | --- | --- |
| dimethylamino | CN(C)CSCC=O | CN(C)C[S] + [CH2]C=O | 2.881 |
| formyl | O=CCSCC=O | [CH2]C=O + O=CC[S] | 2.906 |
| cyclopropyl | O=CCSCC1CC1 | [CH2]C=O + [S]CC1CC1 | 2.955 |
| nitro | O=CCSC[N+](=O)[O-] | [CH2]C=O + O=[N+]([O-])C[S] | 2.958 |
| acetamido | CC(=O)NCSCC=O | CC(=O)NC[S] + [CH2]C=O | 2.976 |

| substituent | molecule | product | bond dissociation enthalpy (eV) |
| --- | --- | --- | --- |
| methylsulfonyl | CS(=O)(=O)c1cc2ccc(C3CC3)cc2o1 | CS(=O)(=O)c1cc2c[c]c(C3CC3)cc2o1 + [H] | 4.857 |
| isopropyl | CC(C)c1cc2ccc(C3CC3)cc2o1 | CC(C)c1cc2c[c]c(C3CC3)cc2o1 + [H] | 4.878 |
| methylthio | CSc1cc2ccc(C3CC3)cc2o1 | CSc1cc2c[c]c(C3CC3)cc2o1 + [H] | 4.880 |
| tert-butyl | CC(C)(C)c1cc2ccc(C3CC3)cc2o1 | CC(C)(C)c1cc2c[c]c(C3CC3)cc2o1 + [H] | 4.880 |
| phenyl | c1ccc(-c2cc3ccc(C4CC4)cc3o2)cc1 | [c]1cc2cc(-c3ccccc3)oc2cc1C1CC1 + [H] | 4.880 |

Proton affinity

| substituent | molecule | product | proton affinity (eV) |
| --- | --- | --- | --- |
| cyano | N#C[SiH2]OCB(O)O | N#C[SiH2][OH+]CB(O)O | 8.053 |
| H | OB(O)CO[SiH3] | OB(O)C[OH+][SiH3] | 8.471 |
| methylthio | CS[SiH2]OCB(O)O | CS[SiH2][OH+]CB(O)O | 8.599 |
| silyl | OB(O)CO[SiH2][SiH3] | OB(O)C[OH+][SiH2][SiH3] | 8.614 |
| allyl | C=CC[SiH2]OCB(O)O | C=CC[SiH2][OH+]CB(O)O | 8.808 |